# Conformers, computed (isolated molecules, atoms numbered as in the SMILES, hydrogens last, from a machine-learned potential, ±0.1 kcal/mol)

## CO[C@]1(F)CC[C@H](OC(F)(F)F)N1[C@H](O)NO

conformer: shape | ΔE (kcal/mol)
- 1: C1-O2-C3-F4 56°; C6-C7-O8-C9 96°; C7-O8-C9-F10 -177°; C7-N13-C14-O15 -46°; N13-C14-O15-H27 -67°; hydrogen bond O17-H···O2 2.01 Å | 0.00
- 2: C1-O2-C3-F4 179°; C6-C7-O8-C9 100°; C7-O8-C9-F10 65°; C7-N13-C14-O15 39°; N13-C14-O15-H27 -168°; hydrogen bond O15-H···O17 2.15 Å | 0.27
- 3: C1-O2-C3-F4 62°; C6-C7-O8-C9 98°; C7-O8-C9-F10 -59°; C7-N13-C14-O15 26°; N13-C14-O15-H27 -89°; hydrogen bond O15-H···O17 2.06 Å | 1.22
- 4: C1-O2-C3-F4 179°; C6-C7-O8-C9 102°; C7-O8-C9-F10 -57°; C7-N13-C14-O15 -162°; N13-C14-O15-H27 -36°; hydrogen bond O15-H···O2 2.00 Å; hydrogen bond O17-H···O15 2.23 Å | 2.72
- 5: C1-O2-C3-F4 176°; C6-C7-O8-C9 168°; C7-O8-C9-F10 72°; C7-N13-C14-O15 -52°; N13-C14-O15-H27 -67° | 2.99

## CO[C@]1(F)CC[C@@H](OC(F)(F)F)N1[C@@H](O)NO

- 1: C1-O2-C3-F4 46°; C6-C7-O8-C9 -112°; C7-O8-C9-F10 179°; C7-N13-C14-O15 81°; N13-C14-O15-H27 56°; hydrogen bond O17-H···O2 2.04 Å | 0.00
- 2: C1-O2-C3-F4 51°; C6-C7-O8-C9 -113°; C7-O8-C9-F10 59°; C7-N13-C14-O15 -39°; N13-C14-O15-H27 89° | 0.88
- 3: C1-O2-C3-F4 49°; C6-C7-O8-C9 -101°; C7-O8-C9-F10 176°; C7-N13-C14-O15 178°; N13-C14-O15-H27 54° | 1.52
- 4: C1-O2-C3-F4 -178°; C6-C7-O8-C9 -122°; C7-O8-C9-F10 -58°; C7-N13-C14-O15 78°; N13-C14-O15-H27 78°; hydrogen bond O17-H···O2 1.96 Å | 1.79

## C=C/C(=C/c1ccc([N+](=O)[O-])cc1)C1CC1

- 1: C1-C2-C3-C4 177°; C3-C4-C5-C6 36°; C7-C8-N9-O10 -179°; C2-C3-C14-C15 -136° | 0.00
- 2: C1-C2-C3-C4 -37°; C3-C4-C5-C6 -34°; C7-C8-N9-O10 0°; C2-C3-C14-C15 136° | 2.36
- 3: C1-C2-C3-C4 -35°; C3-C4-C5-C6 -148°; C7-C8-N9-O10 1°; C2-C3-C14-C15 -127° | 3.06

## C=C/C(=C\c1ccc([N+](=O)[O-])cc1)C1CC1

- 1: C1-C2-C3-C4 -170°; C3-C4-C5-C6 40°; C7-C8-N9-O10 -1°; C2-C3-C14-C15 -158° | 0.00
- 2: C1-C2-C3-C4 176°; C3-C4-C5-C6 138°; C7-C8-N9-O10 180°; C2-C3-C14-C15 -75° | 0.65
- 3: C1-C2-C3-C4 -49°; C3-C4-C5-C6 -41°; C7-C8-N9-O10 0°; C2-C3-C14-C15 -148° | 4.14